# Torsional energies of C=C[C@@H]1C[C@@H]1c1ccc(Cl)cc1 (computed, isolated molecules, the rest relaxed at each angle, atoms numbered as in the SMILES, hydrogens last, ±0.1 kcal/mol)

{"c4_c5_c6_c7_angle_degrees": -165, "energy_kcal_per_mol": 0.2}
{"c4_c5_c6_c7_angle_degrees": -150, "energy_kcal_per_mol": 0.0}
{"c4_c5_c6_c7_angle_degrees": -135, "energy_kcal_per_mol": 0.0}
{"c4_c5_c6_c7_angle_degrees": -120, "energy_kcal_per_mol": 0.5}
{"c4_c5_c6_c7_angle_degrees": -105, "energy_kcal_per_mol": 1.5}
{"c4_c5_c6_c7_angle_degrees": -90, "energy_kcal_per_mol": 2.7}
{"c4_c5_c6_c7_angle_degrees": -75, "energy_kcal_per_mol": 3.6}
{"c4_c5_c6_c7_angle_degrees": -60, "energy_kcal_per_mol": 3.7}
{"c4_c5_c6_c7_angle_degrees": -45, "energy_kcal_per_mol": 2.9}
{"c4_c5_c6_c7_angle_degrees": -30, "energy_kcal_per_mol": 1.7}
{"c4_c5_c6_c7_angle_degrees": -15, "energy_kcal_per_mol": 0.8}
{"c4_c5_c6_c7_angle_degrees": 0, "energy_kcal_per_mol": 0.4}
{"c4_c5_c6_c7_angle_degrees": 15, "energy_kcal_per_mol": 0.2}
{"c4_c5_c6_c7_angle_degrees": 30, "energy_kcal_per_mol": 0.0}
{"c4_c5_c6_c7_angle_degrees": 45, "energy_kcal_per_mol": 0.0}
{"c4_c5_c6_c7_angle_degrees": 60, "energy_kcal_per_mol": 0.4}
{"c4_c5_c6_c7_angle_degrees": 75, "energy_kcal_per_mol": 1.3}
{"c4_c5_c6_c7_angle_degrees": 90, "energy_kcal_per_mol": 2.6}
{"c4_c5_c6_c7_angle_degrees": 105, "energy_kcal_per_mol": 3.6}
{"c4_c5_c6_c7_angle_degrees": 120, "energy_kcal_per_mol": 3.6}
{"c4_c5_c6_c7_angle_degrees": 135, "energy_kcal_per_mol": 2.8}
{"c4_c5_c6_c7_angle_degrees": 150, "energy_kcal_per_mol": 1.6}
{"c4_c5_c6_c7_angle_degrees": 165, "energy_kcal_per_mol": 0.8}
{"c4_c5_c6_c7_angle_degrees": 180, "energy_kcal_per_mol": 0.4}